**Conformers, computed (gas phase, atoms numbered as in the SMILES, hydrogens last, ±0.004 eV)**

CC(=O)[C@H](Cc1nc[nH]c1C(N)=O)C[C@@H](O)Cc1nnns1:

conformer,shape,energy above the lowest (eV)
1,C1-C2-C4-C5 -99°; C2-C4-C5-C6 65°; C4-C5-C6-N7 -96°; N9-C10-C11-N12 177°; C10-C11-N12-H31 -178°; hydrogen bond N12-H···O16 2.09 Å; hydrogen bond O16-H···N19 2.01 Å,0.000
2,C1-C2-C4-C5 -52°; C2-C4-C5-C6 174°; C4-C5-C6-N7 109°; N9-C10-C11-N12 -14°; C10-C11-N12-H31 -35°; hydrogen bond O16-H···O3 1.95 Å,0.002
3,C1-C2-C4-C5 -87°; C2-C4-C5-C6 -72°; C4-C5-C6-N7 -82°; N9-C10-C11-N12 -176°; C10-C11-N12-H31 8°; hydrogen bond O16-H···N7 1.87 Å,0.011
4,C1-C2-C4-C5 -146°; C2-C4-C5-C6 66°; C4-C5-C6-N7 66°; N9-C10-C11-N12 -166°; C10-C11-N12-H31 26°; hydrogen bond N12-H···O3 1.99 Å,0.077

CC(=O)[C@H](Cc1nnn[nH]1)[C@H]1CCNC1:

conformer,shape,energy above the lowest (eV)
1,C1-C2-C4-C5 -176°; C2-C4-C5-C6 -69°; C4-C5-C6-N7 -109°; C2-C4-C11-C12 60°; hydrogen bond N10-H···O3 2.09 Å; hydrogen bond N14-H···N7 2.25 Å,0.000
2,C1-C2-C4-C5 -174°; C2-C4-C5-C6 -75°; C4-C5-C6-N7 -101°; C2-C4-C11-C12 -86°; hydrogen bond N10-H···O3 2.15 Å,0.012
3,C1-C2-C4-C5 -165°; C2-C4-C5-C6 67°; C4-C5-C6-N7 99°; C2-C4-C11-C12 60°; hydrogen bond N10-H···O3 2.24 Å,0.040
4,C1-C2-C4-C5 -139°; C2-C4-C5-C6 -81°; C4-C5-C6-N7 -120°; C2-C4-C11-C12 -177°; hydrogen bond N10-H···O3 2.02 Å,0.048
5,C1-C2-C4-C5 -143°; C2-C4-C5-C6 58°; C4-C5-C6-N7 100°; C2-C4-C11-C12 -179°; hydrogen bond N10-H···O3 2.30 Å,0.083

CC(=O)[C@H](Cl)Sc1nccn1C(N)=O:

conformer,shape,energy above the lowest (eV)
1,C1-C2-C4-Cl5 -79°; C2-C4-S6-C7 -64°; C4-S6-C7-N8 -54°; C10-N11-C12-N13 150°; N11-C12-N13-H21 -175°; hydrogen bond N13-H···O3 2.08 Å,0.000
2,C1-C2-C4-Cl5 -74°; C2-C4-S6-C7 -171°; C4-S6-C7-N8 62°; C10-N11-C12-N13 -176°; N11-C12-N13-H21 10°,0.038
3,C1-C2-C4-Cl5 -175°; C2-C4-S6-C7 55°; C4-S6-C7-N8 -83°; C10-N11-C12-N13 -172°; N11-C12-N13-H21 -171°,0.045
4,C1-C2-C4-Cl5 -85°; C2-C4-S6-C7 -64°; C4-S6-C7-N8 -8°; C10-N11-C12-N13 13°; N11-C12-N13-H21 172°,0.072
5,C1-C2-C4-Cl5 -87°; C2-C4-S6-C7 -68°; C4-S6-C7-N8 3°; C10-N11-C12-N13 -6°; N11-C12-N13-H21 -26°,0.089

CC(=O)C(F)(F)[C@](C)(c1nc(Cl)n[nH]1)[C@@H]1CSC[C@@H]1OC(F)(F)F:

conformer,shape,energy above the lowest (eV)
1,C1-C2-C4-F5 7°; C2-C4-C7-C8 -174°; C4-C7-C9-N10 -68°; C4-C7-C15-C16 -54°; C18-C19-O20-C21 114°,0.000
2,C1-C2-C4-F5 119°; C2-C4-C7-C8 -62°; C4-C7-C9-N10 -144°; C4-C7-C15-C16 45°; C18-C19-O20-C21 90°,0.018
3,C1-C2-C4-F5 -8°; C2-C4-C7-C8 79°; C4-C7-C9-N10 -71°; C4-C7-C15-C16 -53°; C18-C19-O20-C21 112°,0.031

CC(=O)C(F)(F)[C@]1(Cc2ccnc3ncnnc23)CCCO1:

conformer,shape,energy above the lowest (eV)
1,C1-C2-C4-F5 -136°; C2-C4-C7-C8 -163°; C4-C7-C8-C9 178°; C7-C8-C9-C10 -81°,0.000
2,C1-C2-C4-F5 18°; C2-C4-C7-C8 -73°; C4-C7-C8-C9 168°; C7-C8-C9-C10 -79°,0.015
3,C1-C2-C4-F5 -18°; C2-C4-C7-C8 -156°; C4-C7-C8-C9 -65°; C7-C8-C9-C10 88°,0.036
4,C1-C2-C4-F5 -76°; C2-C4-C7-C8 -170°; C4-C7-C8-C9 179°; C7-C8-C9-C10 -80°,0.042
5,C1-C2-C4-F5 -45°; C2-C4-C7-C8 65°; C4-C7-C8-C9 174°; C7-C8-C9-C10 -80°,0.069

CC(=O)C(F)(F)[C@@H]1CC[C@H](CNc2ccc(NOP(C)C)o2)CC1:

conformer,shape,energy above the lowest (eV)
1,C1-C2-C4-F5 -30°; C2-C4-C7-C8 -177°; C9-C10-C11-N12 173°; C10-C11-N12-C13 -88°; C11-N12-C13-C14 -138°,0.000
2,C1-C2-C4-F5 25°; C2-C4-C7-C8 -60°; C9-C10-C11-N12 58°; C10-C11-N12-C13 69°; C11-N12-C13-C14 115°,0.009
3,C1-C2-C4-F5 20°; C2-C4-C7-C8 57°; C9-C10-C11-N12 178°; C10-C11-N12-C13 -54°; C11-N12-C13-C14 127°; C4 on C7 axial; C11 on C10 equatorial,0.029
4,C1-C2-C4-F5 -78°; C2-C4-C7-C8 -64°; C9-C10-C11-N12 176°; C10-C11-N12-C13 -168°; C11-N12-C13-C14 -123°; C4 on C7 axial; C11 on C10 equatorial,0.065
5,C1-C2-C4-F5 -148°; C2-C4-C7-C8 -176°; C9-C10-C11-N12 175°; C10-C11-N12-C13 -176°; C11-N12-C13-C14 10°; C4 on C7 axial; C11 on C10 equatorial,0.074